**Isomers (calculated, gas phase, 298.15 K)**

C5H7NO2 (±0.18 kcal/mol):

isomer: relative enthalpy (kcal/mol)
C=C/C=C/C[N+](=O)[O-]: 0.0
C=C/C=C\C[N+](=O)[O-]: 1.5

C14H18O2 (±0.7 kcal/mol):

C[C@H](CC1CC1)OC(=O)Cc1ccccc1: 9.2
O=C(CCc1ccccc1)OCC1CCC1: 8.7
C=CC[C@H](C)OC(=O)Cc1ccc(C)cc1: 0.0

C6H10O3S (±0.2 kcal/mol):

C=C/C=C/[C@H](O)S(C)(=O)=O: 0.0
C=C/C=C\[C@H](O)S(C)(=O)=O: 1.8

C9H6BrN (±0.2 kcal/mol):

N#Cc1ccc(/C=C\Br)cc1: 1.1
N#Cc1ccc(/C=C/Br)cc1: 0.0